Relaxed molecules, calculated positions (Å). Atoms in the order of the SMILES, hydrogens last

atom x y z
N1 -0.829 1.188 0.698
S2 -0.727 -0.113 -0.285
O3 -1.756 -1.030 0.087
O4 -0.568 0.356 -1.629
C5 0.838 -0.859 0.146
O6 1.904 -0.041 -0.219
H7 -0.746 2.061 0.199
H8 -1.630 1.138 1.310
H9 0.829 -1.825 -0.365
H10 0.857 -1.006 1.221
H11 1.828 0.133 -1.163

Bonds of each atom but hydrogen, with their lengths:
N1: S2 1.634, H7 1.009, H8 1.009
S2: N1 1.634, O3 1.428, O4 1.432, C5 1.786
O3: S2 1.428
O4: S2 1.432
C5: S2 1.786, O6 1.392, H9 1.093, H10 1.085
O6: C5 1.392, H11 0.963

Double bonds: S2=O3, S2=O4

SMILES: NS(=O)(=O)CO


atom x y z
C1 1.426 1.408 -1.684
O2 1.367 0.520 -0.560
C3 0.173 -0.058 -0.378
O4 -0.781 0.108 -1.088
C5 0.215 -0.929 0.863
N6 -0.992 -1.703 1.001
C7 -2.029 -1.202 1.480
Br8 -2.225 0.599 2.144
H9 2.433 1.808 -1.685
H10 0.695 2.203 -1.572
H11 1.225 0.864 -2.603
H12 0.379 -0.268 1.718
H13 1.066 -1.599 0.781
H14 -2.953 -1.752 1.582

Bonds of each atom but hydrogen, with their lengths:
C1: O2 1.434, H9 1.084, H10 1.086, H11 1.087
O2: C1 1.434, C3 1.339
C3: O2 1.339, O4 1.201, C5 1.517
O4: C3 1.201
C5: C3 1.517, N6 1.440, H12 1.093, H13 1.086
N6: C5 1.440, C7 1.247
C7: N6 1.247, Br8 1.929, H14 1.080
Br8: C7 1.929

Double bonds: C3=O4, N6=C7

N6=C7 Z: C5 and Br8 on the same side

SMILES: COC(=O)C/N=C\Br